# Acidities (calculated, isolated molecules, 298.15 K, from a machine-learned potential, ±2 kJ/mol)

## Oc1cncnc1

| ion formed | atom | deprotonation enthalpy (kJ/mol) |
| --- | --- | --- |
| [O-]c1cncnc1 | O | 1409 |

## NCCC=CCC1CC1

| ion formed | atom | deprotonation enthalpy (kJ/mol) |
| --- | --- | --- |
| [NH-]CCC=CCC1CC1 | N | 1654 |

## CS(=O)(=O)C1=CCCC1

| ion formed | atom | deprotonation enthalpy (kJ/mol) |
| --- | --- | --- |
| [CH2-]S(=O)(=O)C1=CCCC1 | C | 1529 |

## CN(N)c1ccccc1

| ion formed | atom | deprotonation enthalpy (kJ/mol) |
| --- | --- | --- |
| CN([NH-])c1ccccc1 | N | 1582 |

## CC(=O)n1cnnn1

| ion formed | atom | deprotonation enthalpy (kJ/mol) |
| --- | --- | --- |
| [CH2-]C(=O)n1cnnn1 | C | 1432 |

## NC1CCC(NO)C1

| ion formed | atom | deprotonation enthalpy (kJ/mol) |
| --- | --- | --- |
| NC1CCC(N[O-])C1 | O | 1564 |
| NC1CCC([N-]O)C1 | N | 1610 |
| [NH-]C1CCC(NO)C1 | N | 1641 |

## N#CC1CN1C1CCC1

| ion formed | atom | deprotonation enthalpy (kJ/mol) |
| --- | --- | --- |
| N#C[C-]1CN1C1CCC1 | C | 1555 |

## NCC(Cl)CF

| ion formed | atom | deprotonation enthalpy (kJ/mol) |
| --- | --- | --- |
| [NH-]CC(Cl)CF | N | 1595 |